Reaction enthalpies from bond strengths, computed (isolated molecules, 298.15 K, bond dissociation enthalpies in kJ/mol, ±2 kJ/mol):

COCSCC(C)C + C -> COCSC + CC(C)C
Broken: S-C in COCSCC(C)C 312.6, C-H in C 438.0
Formed: S-C in COCSC 310.2, C-H in CC(C)C 425.8
ΔH = 750.6 - 736.0 = 14.6 kJ/mol